# Reaction enthalpies from bond strengths (computed, gas phase, 298.15 K, bond dissociation enthalpies in kJ/mol, machine-learned potential, ±2 kJ/mol)

CC(C)c1nnsc1Br + CCl -> CC(C)C + Clc1nnsc1Br; broken C-C in CC(C)c1nnsc1Br 456.9, C-Cl in CCl 349.7; formed C-C in CC(C)C 369.2, C-Cl in Clc1nnsc1Br 411.1; ΔH 806.6 - 780.3 = 26.3 kJ/mol